# Isomers, computed (isolated molecules, 298.15 K)

## C5H9NO4 (±1.9 kJ/mol)

isomer: ΔH relative to the lowest isomer listed (kJ/mol)
O=[N+]([O-])O[C@H]1CCC[C@@H]1O: 481
CC[C@H](OC(C)=O)[N+](=O)[O-]: 320
CC(=O)O[C@H](N)CC(=O)O: 0

## C6H8O3 (±0.8 kJ/mol)

CO/C=C/C(C=O)C=O: 1
CO/C=C\C(C=O)C=O: 0

## C17H19NO4 (±1.3 kJ/mol)

N#C[C@H]1CCCCC[C@]1(C(=O)O)/C(O)=C\c1ccc(O)cc1: 25
N#C[C@H]1CCCCC[C@@]1(C(=O)O)/C(O)=C\c1ccc(O)cc1: 17
N#C[C@H]1CCCCC[C@@]1(C(=O)O)/C(O)=C/c1ccc(O)cc1: 2
N#C[C@H]1CCCCC[C@]1(C(=O)O)/C(O)=C/c1ccc(O)cc1: 0

## C8H16S (±1.7 kJ/mol)

CS[C@H]1CC[C@@H]1C(C)C: 97
CC(C)(C)[C@H]1CC[C@@H]1S: 86
CC[C@H]1CC[C@@H](SC)C1: 33
CC(C)[C@H]1CC[C@@H](S)C1: 20
CS[C@@H]1CC[C@H](C)CC1: 9
CC[C@@H]1CC[C@@H](S)CC1: 0

## C7H6F2N2O (±0.9 kJ/mol)

O/N=C\c1cncc(C(F)F)c1: 8
O/N=C/c1cncc(C(F)F)c1: 0

## C3H8O3S (±1.4 kJ/mol)

COOC[S@](C)=O: 425
COCS(C)(=O)=O: 135
C[S@](=O)[C@@H](O)CO: 127
C[C@H](O)S(C)(=O)=O: 68
CCOS(C)(=O)=O: 60
CSCC(O)(O)O: 0